Computed reaction energies (isolated molecules, 298.15 K, ±0.5 kcal/mol)

reaction	ΔH (kcal/mol)
O=CC1CC1[SiH3] + methane (C) -> formaldehyde (C=O) + CC1CC1[SiH3]	12.7
O=CC1CC1[SiH3] + chlorine (ClCl) -> O=CC1(Cl)CC1[SiH3] + hydrogen chloride (Cl)	-27.7
CSC1CC=CCC1 + chlorine (ClCl) -> ClCSC1CC=CCC1 + hydrogen chloride (Cl)	-27.9
CSC1CC=CCC1 + water (O) -> CSC1CCCC(O)C1	-10.4
[SiH3]C1NC1C1CCC1 + hydrogen ([H][H]) -> CCCCC1NC1[SiH3]	-33.0
[SiH3]C1NC1C1CCC1 + hydrogen ([H][H]) -> CCC(C)C1NC1[SiH3]	-35.1